Geometry (computed, isolated molecules, Å, at the energy minimum):

38
C13H18FN3O2S
H -2.481 1.590 -2.526
C 0.603 0.951 2.788
H 0.322 2.034 -2.876
H -0.970 -2.363 -0.140
C 2.091 0.702 2.804
H -1.679 -1.647 2.232
C -1.341 -0.222 -2.604
H 2.443 1.554 4.693
C 0.678 1.047 -3.166
H -0.010 -0.937 3.792
O -1.480 -0.012 0.968
H -2.121 -0.817 -3.099
C -1.132 -0.724 2.072
O -0.667 -1.095 -1.676
H -3.424 1.123 -0.212
H -2.288 -2.329 -1.328
H -0.093 -0.581 -4.115
H 1.233 0.617 -2.329
C -1.989 0.911 -1.830
C 2.868 1.056 3.833
N -0.440 0.223 -3.612
C 2.686 0.044 1.632
H 0.315 1.459 1.865
C -0.195 -0.313 2.929
C -2.340 -0.702 0.058
C -2.991 0.339 -0.832
S 1.719 -0.518 0.301
H 1.359 1.179 -4.002
C -1.565 -1.710 -0.779
N 4.280 -0.748 0.281
N 3.968 -0.142 1.469
H -1.217 1.465 -1.297
H -3.809 -0.145 -1.372
H 0.369 1.626 3.613
H 3.929 0.855 3.820
F 3.254 -1.552 -1.587
H -3.103 -1.236 0.635
C 3.217 -0.980 -0.402

Structure: C=C(C/C=C\O[C@H]1CC[C@@H](NC)OC1)c1nnc(F)s1

24
C10H10N2O2
H -2.638 0.265 -4.110
C 2.021 -0.904 2.098
H -0.319 1.426 -2.763
H 1.786 -2.347 0.537
H 2.875 -1.378 2.555
C 0.299 -0.805 0.396
C 0.415 0.916 2.093
H -1.047 0.862 0.534
C -2.332 -0.318 -2.088
C -0.187 0.375 0.972
H -2.696 1.582 -2.970
H 0.102 -2.327 -1.158
H 0.053 1.824 2.550
O 1.692 1.869 4.282
C 1.514 0.266 2.639
C 1.405 -1.434 0.973
C -0.321 -1.395 -0.799
H -3.350 -0.578 -1.814
N 2.158 0.834 3.827
C -2.152 0.671 -3.222
C -1.342 -0.872 -1.441
N -0.790 1.028 -3.565
H -0.266 0.199 -3.818
O 3.120 0.240 4.290

Structure: NCC=C=Cc1ccc([N+](=O)[O-])cc1

17
C5H8ClFO2
F -0.603 -0.855 1.455
C 0.808 -1.506 -1.031
C 0.544 -2.023 -2.409
H -0.491 -2.349 -2.486
O 1.679 -1.862 -0.291
H 1.218 -2.845 -2.619
H -1.746 1.136 0.296
C 0.016 0.008 0.579
C -0.712 1.325 0.589
H 1.059 0.072 0.876
H 0.693 -1.222 -3.129
O -0.095 -0.528 -0.712
C -0.701 1.985 1.950
H -1.313 2.881 1.952
Cl 0.950 2.496 2.410
H -0.260 1.980 -0.155
H -1.047 1.308 2.724

Structure: CC(=O)O[C@H](F)CCCl

18
C6H10BrF
H 2.553 0.944 -0.372
C 1.720 -1.094 -0.666
H -2.408 1.265 1.487
C 2.165 0.268 -1.120
H -3.017 -0.391 1.725
C -1.385 -0.245 0.327
H -2.052 -0.197 -0.536
H 0.474 0.650 0.948
H -1.094 -1.289 0.464
H 0.186 -0.190 -1.991
C -2.129 0.215 1.554
H 1.863 -1.929 -1.334
H 2.618 0.357 -2.095
F -1.306 0.072 2.668
Br -0.589 2.398 -0.432
C -0.120 0.543 0.042
C 0.705 -0.049 -1.052
H 1.816 -1.328 0.384

Structure: FCC[C@H](Br)C1CC1

25
C10H12FNO
N -0.067 -1.074 -1.395
H -0.430 0.965 -1.642
H -1.075 -0.037 -2.964
H 0.669 0.247 -2.825
C -0.764 1.622 1.610
C 0.248 -2.270 -2.160
C 0.158 2.544 2.092
C 1.911 0.894 1.813
H 0.369 -3.110 -1.480
C 0.978 -0.012 1.323
H -0.536 -2.517 -2.891
C -1.231 -1.279 -0.610
C -0.364 0.347 1.214
H -1.808 1.901 1.543
O -1.049 -1.980 0.608
H 1.282 -1.003 1.024
C -0.243 0.085 -2.254
H 1.183 -2.118 -2.696
F 2.383 3.035 2.653
H -0.135 3.535 2.401
H -2.397 -0.399 1.017
H -2.134 -1.577 -1.151
H 2.954 0.635 1.911
C 1.482 2.156 2.182
C -1.383 -0.587 0.677

Structure: CN(C)[C@H]1O[C@H]1c1ccc(F)cc1

30
C9H17FOS2
H -1.549 1.997 -2.429
C -0.852 0.232 0.980
F -0.824 -2.759 1.476
H -3.025 -3.110 -0.964
O -0.419 0.713 -1.386
H 2.669 0.202 1.342
H 2.855 0.920 -1.100
C 0.178 0.363 -0.148
H -0.721 2.755 -1.061
H 2.803 2.610 -0.624
C -1.246 1.856 -1.396
C 0.842 -0.988 -0.403
H -3.213 -3.481 0.764
H 0.666 2.333 0.487
S -2.290 -0.790 0.605
C 1.234 1.427 0.256
H -2.142 1.713 -0.789
H 1.325 -1.347 0.503
H 1.597 -0.883 -1.181
C 2.037 1.074 1.508
C -1.459 -2.360 0.297
H 1.408 0.881 2.375
H -0.374 -0.173 1.869
H 2.694 1.906 1.759
S -0.245 -2.288 -1.027
H 1.643 1.988 -1.806
C -2.501 -3.397 -0.055
H -2.013 -4.358 -0.206
H -1.259 1.209 1.245
C 2.184 1.754 -0.892

Structure: CO[C@@]1(C(C)C)CS[C@](C)(F)SC1